Interaction energies, calculated (isolated molecules, molecules kept rigid in the shapes that they have in contact, zero with the same shapes far apart, ±0.4 kJ/mol)

**NC[C@@H]1CN1 and CC#N, C···C**

distance (Å): energy (kJ/mol)
3.07: -15.3
3.27: -26.1
3.47: -28.6
3.67: -27.1
3.87: -24.1
4.17: -19.1
4.47: -14.7
4.97: -9.5
5.47: -6.2
6.47: -3.0
7.47: -1.6
9.47: -0.6

**OB(O)CS and N, H···N**

1.45: -12.0
1.65: -35.5
1.85: -40.7
2.05: -38.1
2.25: -32.7
2.55: -24.2
2.85: -17.2
3.35: -9.6
3.85: -5.4
4.85: -2.0
5.85: -0.8
7.85: -0.2

**S=C=NCCl and CO, Cl···O**

2.90: -14.2
3.10: -22.5
3.30: -24.5
3.50: -23.3
3.70: -20.8
4.00: -16.5
4.30: -12.6
4.80: -7.9
5.30: -5.0
6.30: -2.2
7.30: -1.2
9.30: -0.5

**N=C(O)CO and c1ccccc1, C···C**

3.11: -13.7
3.31: -24.0
3.51: -26.4
3.71: -25.1
3.91: -22.3
4.21: -17.6
4.51: -13.5
5.01: -8.5
5.51: -5.5
6.51: -2.5
7.51: -1.3
9.51: -0.4

**NC(=O)NCO and OC=O, O···H**

1.25: -15.0
1.45: -65.6
1.65: -76.0
1.85: -70.7
2.05: -60.5
2.35: -44.8
2.65: -32.4
3.15: -19.0
3.65: -11.7
4.65: -5.2
5.65: -2.6
7.65: -1.0

**O=CO and CN(C)C, C···N**

2.47: -7.5
2.67: -16.4
2.87: -18.4
3.07: -17.3
3.27: -15.0
3.57: -11.3
3.87: -8.2
4.37: -4.7
4.87: -2.8
5.87: -1.0
6.87: -0.5
8.87: -0.1